Calculated bond lengths and angles (gas phase, atoms numbered as in the SMILES, hydrogens last)

CC(=O)/C=C/OCCc1ccccc1:

bond	length (Å)
C1-C2	1.508
C2=O3	1.217
C2-C4	1.476
C4=C5	1.343
C5-O6	1.336
O6-C7	1.425
C7-C8	1.515
C8-C9	1.504
C9:C10	1.395
C10:C11	1.390
C11:C12	1.391
C12:C13	1.390
C13:C14	1.391
C14:C9	1.394

angle	value (degrees)
C1-C2-O3	121.4
C1-C2-C4	115.8
O3-C2-C4	122.8
C2-C4-C5	118.6
C4-C5-O6	128.0
C5-O6-C7	116.7
O6-C7-C8	107.6
C7-C8-C9	110.7
C8-C9-C10	120.6
C8-C9-C14	120.7
C10-C9-C14	118.7
C9-C10-C11	120.8
C10-C11-C12	120.1
C11-C12-C13	119.7

CC(=O)/C=C/OCN:

bond	length (Å)
C1-C2	1.511
C2=O3	1.218
C2-C4	1.469
C4=C5	1.344
C5-O6	1.339
O6-C7	1.446
C7-N8	1.414

angle	value (degrees)
C1-C2-O3	120.6
C1-C2-C4	119.5
O3-C2-C4	119.9
C2-C4-C5	122.3
C4-C5-O6	127.7
C5-O6-C7	116.5
O6-C7-N8	111.0

CC(=O)/C=C\OCN:

bond	length (Å)
C1-C2	1.506
C2=O3	1.219
C2-C4	1.474
C4=C5	1.342
C5-O6	1.346
O6-C7	1.444
C7-N8	1.420

angle	value (degrees)
C1-C2-O3	121.0
C1-C2-C4	120.0
O3-C2-C4	119.0
C2-C4-C5	128.4
C4-C5-O6	125.1
C5-O6-C7	114.4
O6-C7-N8	115.4